# Enthalpies of isomers of C10H13FN4O2S, calculated (gas phase, 298.15 K, from a machine-learned potential, ±0.3 kcal/mol)

{"isomer": "O/N=C/[C@H]1CCC[C@]1(F)Sc1cnnc(NO)c1", "relative_enthalpy_kcal_per_mol": 0.0}
{"isomer": "O/N=C\\[C@H]1CCC[C@]1(F)Sc1cnnc(NO)c1", "relative_enthalpy_kcal_per_mol": 0.4}
{"isomer": "O/N=C/[C@H]1CCC[C@@]1(F)Sc1cnnc(NO)c1", "relative_enthalpy_kcal_per_mol": 0.6}
{"isomer": "O/N=C\\[C@H]1CCC[C@@]1(F)Sc1cnnc(NO)c1", "relative_enthalpy_kcal_per_mol": 0.9}